**Heats of reaction, computed (isolated molecules, 298.15 K, from a machine-learned potential, ±3 kJ/mol)**

reaction: type; ΔH (kJ/mol)
CC(C)C1CCCC1C(C)(C)C + chlorine (ClCl) -> CC(C)C1C(Cl)CCC1C(C)(C)C + hydrogen chloride (Cl): chlorination of a saturated carbon; -136
CC(C)C1CCCC1C(C)(C)C + methane (C) -> isobutane (CC(C)C) + CC(C)C1CCCC1C: exchange of groups with methane; 11
CC(C)C1CCCC1C(C)C + methane (C) -> CC(C)C1CCCC1C + propane (CCC): exchange of groups with methane; 14
CC(C)C1CCCC1C(C)C + chlorine (ClCl) -> CC(C)C1CCCC1C(C)CCl + hydrogen chloride (Cl): chlorination of a saturated carbon; -122
CC(C)C1CCCC1C(F)(F)F + methane (C) -> CC(C)C1CCCC1C + fluoroform (FC(F)F): exchange of groups with methane; 45
CC(C)C1CCCC1C(F)(F)F + chlorine (ClCl) -> CC(C)C1C(Cl)CCC1C(F)(F)F + hydrogen chloride (Cl): chlorination of a saturated carbon; -128
CC(C)C1CCCC1CN + methane (C) -> CC(C)C1CCCC1C + methylamine (CN): exchange of groups with methane; 21
CC(C)C1CCCC1CN + chlorine (ClCl) -> CC(C)C1C(Cl)CCC1CN + hydrogen chloride (Cl): chlorination of a saturated carbon; -131